## Proton affinities, calculated (isolated molecules, 298.15 K, ±2 kJ/mol)

### CC(C)(C)c1csc(Cc2ccccc2)n1

ion formed,atom,proton affinity (kJ/mol)
CC(C)(C)c1csc(Cc2ccccc2)[nH+]1,N,966.3

### COC(=O)c1ccnc(C(C)(C)C)c1

ion formed,atom,proton affinity (kJ/mol)
COC(=O)c1cc[nH+]c(C(C)(C)C)c1,N,953.0
COC(=[OH+])c1ccnc(C(C)(C)C)c1,O,827.2
C[OH+]C(=O)c1ccnc(C(C)(C)C)c1,O,742.0

### C=C(C)NC(=O)NOc1ccccc1

ion formed,atom,proton affinity (kJ/mol)
C=C(C)NC(=[OH+])NOc1ccccc1,O,890.2

### CC(=O)Nc1ncns1

ion formed,atom,proton affinity (kJ/mol)
CC(=O)Nc1nc[nH+]s1,N,907.0
CC(=O)Nc1[nH+]cns1,N,888.0
CC(=[OH+])Nc1ncns1,O,859.0